**Heats of reaction (calculated, gas phase, 298.15 K, ±0.4 to 0.9 kcal/mol)**

reaction	type	reaction enthalpy (kcal/mol)	Gibbs energy of reaction (kcal/mol)
C=CCC(=O)O + O → O=C(O)CCCO	addition of water to the C=C bond	-10.5	1.4
C=CCC(=O)O + CO → C=CCC(=O)OC + O	esterification with methanol	-4.9	-3.6
C=CCC(=O)O + ClCl → C=CC(Cl)C(=O)O + Cl	chlorination of a saturated carbon	-24.9	-24.2
C=CCC(=O)O + C=CC=C → O=C(O)CC1CC=CCC1	Diels-Alder reaction with 1,3-butadiene	-40.8	-25.8
C=CCC(=O)O + Br → CC(Br)CC(=O)O	addition of hydrogen bromide to the C=C bond	-19.6	-8.6
C=CCC(=O)O + Cl → O=C(O)CCCCl	addition of hydrogen chloride to the C=C bond	-16.5	-5.5
C=CCC(=O)O + O → CC(O)CC(=O)O	addition of water to the C=C bond	-15.5	-3.6
C=CCC(=O)O → C=CC + O=C=O	loss of carbon dioxide	-7.9	-18.0
C=C(COC=C[Si](C)(C)C)S(C)=O + O → C=C(COC(O)C[Si](C)(C)C)S(C)=O	addition of water to the C=C bond	-14.2	-2.4
C=C(COC=C[Si](C)(C)C)S(C)=O + Br → C=C(COC(Br)C[Si](C)(C)C)S(C)=O	addition of hydrogen bromide to the C=C bond	-17.2	-6.0
C=C(COC=C[Si](C)(C)C)S(C)=O + BrBr → CS(=O)C(Br)(CBr)COC=C[Si](C)(C)C	addition of bromine to the C=C bond	-24.7	-12.4
C=C(COC=C[Si](C)(C)C)S(C)=O + C=CC=C → CS(=O)C1(COC=C[Si](C)(C)C)CC=CCC1	Diels-Alder reaction with 1,3-butadiene	-42.2	-26.5
C=C(COC=C[Si](C)(C)C)S(C)=O + ClCl → C=C(C(Cl)OC=C[Si](C)(C)C)S(C)=O + Cl	chlorination of a saturated carbon	-29.2	-28.1
C=C(COC=C[Si](C)(C)C)S(C)=O + Cl → CS(=O)C(CCl)COC=C[Si](C)(C)C	addition of hydrogen chloride to the C=C bond	-13.7	-2.9
C=C(COC=C[Si](C)(C)C)S(C)=O + BrBr → C=C(COC(Br)C(Br)[Si](C)(C)C)S(C)=O	addition of bromine to the C=C bond	-27.3	-15.0
C=C(COC=C[Si](C)(C)C)S(C)=O + [H][H] → CC(COC=C[Si](C)(C)C)S(C)=O	hydrogenation of the C=C bond	-30.5	-21.3
CN(C)C(O)C=C[Si](C)(C)C + Br → CN(C)C(O)C(Br)C[Si](C)(C)C	addition of hydrogen bromide to the C=C bond	-16.8	-5.3
CN(C)C(O)C=C[Si](C)(C)C + ClCl → CN(C)C(O)(Cl)C=C[Si](C)(C)C + Cl	chlorination of a saturated carbon	-35.4	-34.8
CN(C)C(O)C=C[Si](C)(C)C + Cl → CN(C)C(O)C(Cl)C[Si](C)(C)C	addition of hydrogen chloride to the C=C bond	-14.7	-3.0
CN(C)C(O)C=C[Si](C)(C)C + C=CC=C → CN(C)C(O)C1CC=CCC1[Si](C)(C)C	Diels-Alder reaction with 1,3-butadiene	-34.7	-18.8
CN(C)C(O)C=C[Si](C)(C)C + C → C=C[Si](C)(C)C + CC(O)N(C)C	exchange of groups with methane	5.2	3.0
CN(C)C(O)C=C[Si](C)(C)C + O → CN(C)C(O)C(O)C[Si](C)(C)C	addition of water to the C=C bond	-12.5	-0.7
CN(C)C(O)C=C[Si](C)(C)C → CN(C)C(=O)C=C[Si](C)(C)C + [H][H]	loss of hydrogen from the alcohol	1.5	-8.0
CN(C)C(O)C=C[Si](C)(C)C + Cl → CN(C)C(O)CC(Cl)[Si](C)(C)C	addition of hydrogen chloride to the C=C bond	-13.2	-1.6